Car of single atoms of H and N, H22N4, calculated

Start (Å):
H -3.78 0.03 0.03
H -2.57 0.01 0.03
H -1.49 0.00 0.05
H -0.45 0.05 -0.05
H 0.63 0.02 0.03
H 1.84 -0.01 -0.05
H 2.89 0.07 0.01
H 3.69 0.20 0.05
H 3.78 1.30 0.05
H 2.77 1.50 -0.11
H 1.74 1.73 -0.00
H 1.25 2.60 0.14
H 0.56 2.86 -0.02
H -0.75 3.00 0.01
H -1.56 2.72 -0.02
H -2.16 1.70 -0.02
H -2.97 1.54 -0.07
H -3.74 0.96 0.14
N -1.17 -1.08 -0.07
N -3.10 -1.17 0.03
N -2.75 -1.94 0.02
N -1.73 -2.03 -0.02
H 3.20 -1.18 -0.00
H 1.19 -1.09 0.01
H 1.75 -1.93 0.07
H 2.71 -2.12 0.05

Relaxed: 11 H2 (hydrogen) and 2 N2 (nitrogen)
Energy released: 47.5 eV, ±2%

Relaxed positions (Å):
H (-13.76, 1.29, 0.67); H (-6.91, -2.04, -0.14); H (-7.19, -2.72, -0.25); H (0.27, 0.64, 0.20); H (-0.38, 0.99, 0.21); H (6.77, -3.48, 0.29); H (6.95, -2.76, 0.22); H (14.29, 0.40, 0.41); H (14.98, 0.13, 0.34); H (8.75, 7.47, -1.09); H (8.26, 7.80, -1.54); H (3.41, 13.35, 0.07); H (2.71, 13.56, -0.02); H (-4.70, 12.81, 0.05); H (-5.29, 12.38, -0.10); H (-5.95, 4.60, -0.96); H (-6.65, 4.38, -0.85); H (-14.00, 1.97, 0.50); N (-4.67, -5.21, 0.11); N (-9.18, -5.00, 0.32); N (-9.76, -5.93, 0.40); N (-4.23, -6.18, -0.15); H (11.30, -10.44, 0.24); H (1.75, -10.14, 0.52); H (2.41, -9.79, 0.56); H (10.57, -10.32, 0.27)

* * *

Heart of single atoms of H and N, H7N13

Start (Å):
N (-0.02, 0.99, 0.03); H (0.54, 2.05, -0.01); N (1.31, 2.47, -0.08); N (2.32, 2.52, -0.03); N (3.21, 1.80, 0.06); N (3.55, 0.93, -0.02); H (3.12, -0.13, 0.08); H (2.44, -1.12, -0.00); N (1.66, -1.82, 0.03); N (1.01, -2.39, -0.05); N (0.32, -3.21, -0.01); N (-0.86, -2.40, -0.03); N (-1.69, -1.68, -0.01); N (-2.53, -1.11, -0.03); N (-3.07, -0.08, 0.02); H (-3.43, 0.75, -0.11); H (-3.09, 1.78, -0.01); N (-2.39, 2.41, 0.10); H (-1.40, 2.45, 0.03); H (-0.62, 1.96, -0.05)

Relaxed: HN4, HN3, 2 H2N, HN2 and N2 (nitrogen)
Energy released: 46.3 eV, ±2%

Heated to 2200 K, 1.5 ps at each temperature: HN3, 2 H2N, 2 HN2 and 2 N2 (nitrogen)